Tautomers (calculated, gas phase, 298.15 K, machine-learned potential, ±0.4 kcal/mol):

tautomer A             tautomer B             ΔH (A to B) (kcal/mol)  ΔG (A to B) (kcal/mol)  B at equilibrium (%)
C=C(C)C=C(O)NC         C=C(C)CC(=O)NC         -20.1                   -21.4                   >99
C=C(C)CC(O)=NC         C=C(C)CC(=O)NC         -14.0                   -14.7                   >99
O=S(=O)(O)C=C(O)O      O=C(O)CS(=O)(=O)O      -15.7                   -15.4                   >99
C=C(O)CC(N)CCC         CCCC(N)CC(C)=O         -9.7                    -11.0                   >99
CCCC(N)C=C(C)O         CCCC(N)CC(C)=O         -7.5                    -8.9                    >99
C=CCC(O)C=[N+]([O-])O  C=CCC(O)C[N+](=O)[O-]  -11.9                   -11.8                   >99